## Calculated geometry (isolated molecules, Å, at the energy minimum)

30
C9H18N2O
H 1.0327 0.4212 -1.8536
H 0.8053 -1.2036 -2.4979
C -0.4222 2.2894 0.3873
C -1.7581 0.6589 -1.0986
C -0.2854 -1.0454 0.1824
H -0.1509 0.1278 -3.1303
N 1.5458 -2.2574 1.3572
C 1.6642 -1.1264 2.2230
H 1.0598 1.5847 1.5635
N 0.5245 1.2421 0.7744
C -0.8067 -0.5474 -1.1887
H 0.9079 -2.6807 -0.5878
H 0.9117 -2.9285 1.7745
H -1.0304 -1.7437 0.5809
H -0.3465 2.1491 -1.7465
H -1.8389 2.8008 -1.1082
O 0.4328 -0.4349 2.4366
H 1.7961 -1.1779 -0.3771
H -1.4077 -1.3713 -1.5845
H -2.3426 0.6778 -2.0213
H -1.1835 0.3245 1.5755
C -1.0851 2.0253 -0.9546
H 0.1230 3.2317 0.3340
C -0.1732 0.0478 1.2529
H 2.3995 -0.4444 1.7880
H 1.9896 -1.4346 3.2121
C 0.2912 -0.2846 -2.2219
H -2.4784 0.5094 -0.2887
H -1.2049 2.4058 1.1526
C 1.0303 -1.8158 0.0647

Structure: C[C@@H]1CCCN[C@@H]2OCNC[C@H]12

30
C9H18N2O
C -0.1706 0.6162 0.9940
H 1.8883 2.8448 2.1894
H 2.7400 1.9339 0.2489
H 0.3335 3.1086 1.3575
C 1.0294 1.7356 -0.8308
C -0.2979 -0.3740 -1.3938
H -0.6414 -2.3846 -2.0710
H -0.4558 -2.4734 2.1913
C -0.1489 -1.8907 -1.2293
H 0.1767 2.3805 -1.0631
C -0.6828 -2.4941 0.0682
H -0.9479 -0.3665 2.5450
H 0.9159 -2.1301 -1.3111
H -0.4169 -3.5541 0.0803
H -2.2681 -0.4447 -2.2753
H 0.1582 -0.1336 -2.3612
H 1.4188 -0.2240 -0.1192
H -2.2806 -0.1534 -0.5334
H -0.9508 1.3791 0.8545
H -1.8377 1.1418 -1.6484
H 0.9299 -1.8075 1.3498
O 0.7853 1.1792 1.9064
C -1.7572 0.0703 -1.4612
C 0.5282 0.3733 -0.3394
H -1.7725 -2.4389 0.0913
N 1.8576 2.4220 0.1572
N -0.7800 -0.5399 1.5653
H 1.6043 1.6163 -1.7490
C -0.1656 -1.8461 1.3489
C 1.2086 2.4539 1.4382

Structure: C[C@@H]1CCCN[C@H]2OCNC[C@H]12

16
C4H10N2
C 0.2249 -0.7844 0.0292
H -0.2732 -1.1197 1.9957
H -2.8061 0.8915 0.4236
H 2.4138 0.3347 0.8933
H -1.8281 -1.4101 0.3323
C -1.9382 0.7042 -0.2080
H 3.1274 0.6677 -0.5276
C -1.2116 -0.5207 0.2669
H -1.2970 1.5798 -0.1593
N -0.2378 -0.3350 1.3570
N 2.4761 0.0414 -0.0740
H 0.7416 1.1703 -0.6383
H 1.2239 -0.1310 -1.7289
H 0.5185 -1.8245 -0.0488
H -2.2843 0.5782 -1.2340
C 1.1500 0.1574 -0.6791

Structure: C[C@@H]1N[C@@H]1CN

22
C9H10O3
H 2.4990 -3.8539 0.5838
C -3.1749 2.2228 1.5371
H 1.0404 1.4222 -0.3135
H -3.6293 0.4374 0.2381
C -1.9876 2.8559 1.7007
H 0.6412 -0.9000 -2.3143
H -1.3062 -0.3857 -1.0870
O 2.2617 -1.0276 -1.0261
C -1.6064 1.2320 0.2857
C 2.8404 -2.8607 0.3159
H -1.6770 3.6992 2.2888
H 3.7712 -2.9115 -0.2429
H -4.1046 2.4801 2.0114
C -2.9280 1.1618 0.6127
O 0.6594 -2.5665 -0.6573
C 0.5116 0.6263 -0.8228
C 1.2942 -0.2372 -1.7518
H 3.0257 -2.2811 1.2187
H 1.8970 0.3560 -2.4346
C -0.7930 0.4317 -0.5958
C 1.7849 -2.1710 -0.4955
O -1.0198 2.2697 0.9488

Structure: CC(=O)OC/C=C/c1ccco1

22
C9H10O3
C 1.9417 -1.0263 0.6838
C 2.6274 0.6046 1.9761
H -0.6791 -1.8116 -1.4047
C 1.0438 -1.6785 -0.2367
C -3.8983 1.3480 -1.7633
H 3.6137 -2.3702 1.0461
H 4.4659 -0.3245 2.6630
H 2.5211 1.5776 2.4179
C -2.6482 1.3394 -0.9349
H -0.9361 0.2272 0.6795
O 1.6278 0.2231 1.1384
C -0.1136 -1.2001 -0.7151
H -4.4989 2.2105 -1.4990
C 3.1257 -1.4293 1.2290
H -0.0814 0.9583 -0.6632
C 3.5700 -0.3649 2.0703
H -3.6291 1.3956 -2.8168
O -2.2885 2.2229 -0.2003
H -4.4582 0.4295 -1.6056
H 1.3696 -2.6586 -0.5571
C -0.7229 0.1238 -0.3837
O -1.9525 0.2038 -1.1237

Structure: CC(=O)OC/C=C\c1ccco1

26
C7H14BNO2S
C -1.5271 -1.1963 -2.2654
H 3.2239 -0.6974 0.7405
O 4.6912 1.6202 1.5877
S 0.4210 -1.2875 0.3756
H -0.5500 -1.6917 -2.3432
H 5.1632 0.8107 1.3960
N -1.5270 -0.1291 -1.2797
H -0.6902 1.7564 -0.9498
B 3.3362 1.5045 1.4170
C 2.6460 0.1963 0.9591
H 3.1160 3.3539 1.9360
H -2.1114 -2.6198 0.1770
C 1.3106 0.1398 0.8220
H -2.2826 -1.9376 -2.0171
O 2.5749 2.6108 1.6631
C -2.2541 -1.6063 0.5325
H -1.3331 0.3034 0.7199
C -1.2778 -0.5681 0.0664
C -0.6522 0.9555 -1.6873
C -3.2543 -1.3286 1.3647
H -1.7758 -0.7718 -3.2357
H -3.9396 -2.0963 1.6922
H 0.7121 1.0202 1.0318
H 0.3922 0.6362 -1.7995
H -3.4120 -0.3253 1.7372
H -1.0002 1.3479 -2.6409

Structure: C=C[C@@H](S/C=C/B(O)O)N(C)C